**Calculated vibrations of C=CO[C@@H](/C=C/c1cccs1)[C@@H]1CO1, C11H12O2S (isolated molecules, harmonic)**

Frequencies (harmonic, cm-1): 24, 48, 63, 82, 98, 109, 149, 180, 229, 233, 299, 324, 390, 409, 486, 508, 562, 583, 608, 673, 706, 708, 739, 781, 808, 837, 847, 870, 874, 882, 916, 927, 974, 984, 987, 989, 1062, 1085, 1100, 1112, 1159, 1163, 1196, 1224, 1239, 1246, 1284, 1291, 1302, 1327, 1356, 1367, 1393, 1441, 1457, 1476, 1536, 1565, 1679, 1705, 3020, 3111, 3144, 3148, 3171, 3179, 3207, 3208, 3210, 3227, 3256, 3274
Zero-point energy: 537 kJ/mol
Entropy at 298.15 K (vibrations below 60 cm^-1 counted as 60): 495.4 J/(mol K)
Rotational constants (GHz): 1.068, 0.309, 0.262